## Computed isomers (isolated molecules, 298.15 K, ±1 kJ/mol)

### C10H16O2

isomer: ΔH relative to the lowest isomer listed (kJ/mol)
- C=CC/C=C/O[C@H](C=C)COC: 0.6
- C=CC/C=C\O[C@H](C=C)COC: 0.0

### C12H14O3S

- COc1ccc(/C=C\C=C/S(C)(=O)=O)cc1: 21.4
- COc1ccc(/C=C\C=C\S(C)(=O)=O)cc1: 10.1
- COc1ccc(/C=C/C=C\S(C)(=O)=O)cc1: 7.8
- COc1ccc(/C=C/C=C/S(C)(=O)=O)cc1: 0.0